**Enthalpies of isomers of C11H10F4O, calculated (isolated molecules, 298.15 K, machine-learned potential, ±0.03 eV)**

isomer	ΔH relative to the lowest isomer listed (eV)
O=CC[C@H](Cc1ccc(F)cc1)C(F)(F)F	0.218
O/C(=C\CF)Cc1ccc(C(F)(F)F)cc1	0.553
O=C[C@H](CCF)c1ccc(C(F)(F)F)cc1	0.353
CC(=O)[C@H](F)Cc1ccc(C(F)(F)F)cc1	0.000
O=CC[C@H](F)Cc1ccc(C(F)(F)F)cc1	0.219